## Bond strengths, computed (isolated molecules, 298.15 K, ±0.4 kcal/mol)

### C=CC(C#N)CBr

bond: radicals formed | bond dissociation enthalpy (kcal/mol)
C-C: C=C[CH]C#N + [CH2]Br | 68.5
C-Br: [CH2]C(C#N)C=C + [Br] | 70.8
C-H: C=C[C](C#N)CBr + [H] | 79.1
C-C: [CH]=C + N#C[CH]CBr | 91.4
C-H: C=CC(C#N)[CH]Br + [H] | 99.8
C-C: C=C[CH]CBr + [C]#N | 101.7
C-H: C=[C]C(C#N)CBr + [H] | 110.4
C-H: [CH]=CC(C#N)CBr + [H] | 112.3

### C=CC(C#N)CCN

C-C: C=C[CH]C#N + [CH2]CN | 71.9
C-H: C=C[C](C#N)CCN + [H] | 79.8
C-C: [CH2]C(C#N)C=C + [CH2]N | 85.5
C-N: [CH2]CC(C#N)C=C + [NH2] | 86.9
C-H: C=CC(C#N)C[CH]N + [H] | 92.4
C-C: [CH]=C + N#C[CH]CCN | 93.4
N-H: C=CC(C#N)CC[NH] + [H] | 100.3
C-H: C=CC(C#N)[CH]CN + [H] | 102.2
C-C: C=C[CH]CCN + [C]#N | 106.7
C-H: C=[C]C(C#N)CCN + [H] | 110.0
C-H: [CH]=CC(C#N)CCN + [H] | 112.3